Bond dissociation enthalpy by substituent (calculated, isolated molecules, 298.15 K, from a machine-learned potential, ±0.5 kcal/mol)

substituent: molecule | product | bond dissociation enthalpy (kcal/mol)
methoxycarbonyl: C=CCNS(=O)(=O)c1cccc(C(=O)OC)c1 | [CH2]C=C + COC(=O)c1cccc(S([NH])(=O)=O)c1 | 74.8
tert-butyl: C=CCNS(=O)(=O)c1cccc(C(C)(C)C)c1 | [CH2]C=C + CC(C)(C)c1cccc(S([NH])(=O)=O)c1 | 74.8
H: C=CCNS(=O)(=O)c1ccccc1 | [CH2]C=C + [NH]S(=O)(=O)c1ccccc1 | 74.9
dimethylamino: C=CCNS(=O)(=O)c1cccc(N(C)C)c1 | [CH2]C=C + CN(C)c1cccc(S([NH])(=O)=O)c1 | 74.9
ethyl: C=CCNS(=O)(=O)c1cccc(CC)c1 | [CH2]C=C + CCc1cccc(S([NH])(=O)=O)c1 | 74.9
methoxy: C=CCNS(=O)(=O)c1cccc(OC)c1 | [CH2]C=C + COc1cccc(S([NH])(=O)=O)c1 | 75.0
hydroxymethyl: C=CCNS(=O)(=O)c1cccc(CO)c1 | [CH2]C=C + [NH]S(=O)(=O)c1cccc(CO)c1 | 75.0
acetamido: C=CCNS(=O)(=O)c1cccc(NC(C)=O)c1 | [CH2]C=C + CC(=O)Nc1cccc(S([NH])(=O)=O)c1 | 75.0
amino: C=CCNS(=O)(=O)c1cccc(N)c1 | [CH2]C=C + [NH]S(=O)(=O)c1cccc(N)c1 | 75.0
ethynyl: C#Cc1cccc(S(=O)(=O)NCC=C)c1 | C#Cc1cccc(S([NH])(=O)=O)c1 + [CH2]C=C | 75.2
aminomethyl: C=CCNS(=O)(=O)c1cccc(CN)c1 | [CH2]C=C + [NH]S(=O)(=O)c1cccc(CN)c1 | 75.2
bromo: C=CCNS(=O)(=O)c1cccc(Br)c1 | [CH2]C=C + [NH]S(=O)(=O)c1cccc(Br)c1 | 75.3
trifluoromethyl: C=CCNS(=O)(=O)c1cccc(C(F)(F)F)c1 | [CH2]C=C + [NH]S(=O)(=O)c1cccc(C(F)(F)F)c1 | 75.3
cyano: C=CCNS(=O)(=O)c1cccc(C#N)c1 | [CH2]C=C + N#Cc1cccc(S([NH])(=O)=O)c1 | 75.5
nitro: C=CCNS(=O)(=O)c1cccc([N+](=O)[O-])c1 | [CH2]C=C + [NH]S(=O)(=O)c1cccc([N+](=O)[O-])c1 | 75.6
acetoxy: C=CCNS(=O)(=O)c1cccc(OC(C)=O)c1 | [CH2]C=C + CC(=O)Oc1cccc(S([NH])(=O)=O)c1 | 75.9
hydroxy: C=CCNS(=O)(=O)c1cccc(O)c1 | [CH2]C=C + [NH]S(=O)(=O)c1cccc(O)c1 | 77.0
isopropyl: C=CCNS(=O)(=O)c1cccc(C(C)C)c1 | [CH2]C=C + CC(C)c1cccc(S([NH])(=O)=O)c1 | 77.1
formyl: C=CCNS(=O)(=O)c1cccc(C=O)c1 | [CH2]C=C + [NH]S(=O)(=O)c1cccc(C=O)c1 | 77.2
vinyl: C=CCNS(=O)(=O)c1cccc(C=C)c1 | [CH2]C=C + C=Cc1cccc(S([NH])(=O)=O)c1 | 77.4

dimethylamino: CCc1ccccc1N(C)C | CCc1cc[c]cc1N(C)C + [H] | 112.3
tert-butyl: CCc1ccccc1C(C)(C)C | CCc1cc[c]cc1C(C)(C)C + [H] | 112.5
isopropyl: CCc1ccccc1C(C)C | CCc1cc[c]cc1C(C)C + [H] | 112.6
methoxy: CCc1ccccc1OC | CCc1cc[c]cc1OC + [H] | 112.6
amino: CCc1ccccc1N | CCc1cc[c]cc1N + [H] | 112.6
methyl: CCc1ccccc1C | CCc1cc[c]cc1C + [H] | 112.7
acetamido: CCc1ccccc1NC(C)=O | CCc1cc[c]cc1NC(C)=O + [H] | 112.7
methylthio: CCc1ccccc1SC | CCc1cc[c]cc1SC + [H] | 112.8
mercapto: CCc1ccccc1S | CCc1cc[c]cc1S + [H] | 112.8
hydroxy: CCc1ccccc1O | CCc1cc[c]cc1O + [H] | 112.8
H: ethylbenzene, CCc1ccccc1 | CCc1cc[c]cc1 + [H] | 112.9
hydroxymethyl: CCc1ccccc1CO | CCc1cc[c]cc1CO + [H] | 112.9
acetyl: CCc1ccccc1C(C)=O | CCc1cc[c]cc1C(C)=O + [H] | 113.1
ethynyl: C#Cc1ccccc1CC | C#Cc1c[c]ccc1CC + [H] | 113.1
chloro: CCc1ccccc1Cl | CCc1cc[c]cc1Cl + [H] | 113.1
methoxycarbonyl: CCc1ccccc1C(=O)OC | CCc1cc[c]cc1C(=O)OC + [H] | 113.2
carboxy: CCc1ccccc1C(=O)O | CCc1cc[c]cc1C(=O)O + [H] | 113.3
formyl: CCc1ccccc1C=O | CCc1cc[c]cc1C=O + [H] | 113.3
methylsulfonyl: CCc1ccccc1S(C)(=O)=O | CCc1cc[c]cc1S(C)(=O)=O + [H] | 113.4
cyano: CCc1ccccc1C#N | CCc1cc[c]cc1C#N + [H] | 113.6

fluoromethyl: COC(CF)(CS(C)(=O)=O)OC | [CH2]OC(CF)(CS(C)(=O)=O)OC + [H] | 96.5
allyl: C=CCC(CS(C)(=O)=O)(OC)OC | [CH2]OC(CC=C)(CS(C)(=O)=O)OC + [H] | 96.5
H: COC(CS(C)(=O)=O)OC | [CH2]OC(CS(C)(=O)=O)OC + [H] | 96.5
methoxymethyl: COCC(CS(C)(=O)=O)(OC)OC | [CH2]OC(COC)(CS(C)(=O)=O)OC + [H] | 96.9
hydroxy: COC(O)(CS(C)(=O)=O)OC | [CH2]OC(O)(CS(C)(=O)=O)OC + [H] | 96.9
2-furyl: COC(CS(C)(=O)=O)(OC)c1ccco1 | [CH2]OC(CS(C)(=O)=O)(OC)c1ccco1 + [H] | 98.2
methylthio: COC(CS(C)(=O)=O)(OC)SC | [CH2]OC(CS(C)(=O)=O)(OC)SC + [H] | 99.5